**Geometry and vibrations, calculated (isolated molecules, Å, at the energy minimum)**

**Cc1n[nH]c(CCC[C@@H]2C[C@H](C)C[C@@H]2C=O)n1, C13H21N3O**

38
Cc1n[nH]c(CCC[C@@H]2C[C@H](C)C[C@@H]2C=O)n1
C 1.2253 5.5739 -0.3763
C 0.5110 4.3605 0.0979
N -0.6946 4.0323 -0.3356
N -0.9462 2.8927 0.3534
C 0.0879 2.5846 1.1509
C 0.1541 1.3849 2.0340
C 1.3287 0.4783 1.6547
C 1.2188 -0.1961 0.2839
C 0.4785 -1.5327 0.2717
C 0.6790 -2.3575 -0.9975
C -0.2997 -3.5154 -0.8296
C -0.5949 -4.2856 -2.1037
C -1.5431 -2.8457 -0.2155
C -1.0646 -1.5176 0.4391
C -1.6967 -0.3838 -0.3058
O -2.4555 0.4243 0.1849
N 1.0361 3.4965 1.0137
H 2.1712 5.3004 -0.8403
H 0.6116 6.1042 -1.0988
H 1.4451 6.2342 0.4605
H -1.7957 2.3706 0.2052
H -0.7971 0.8557 1.9979
H 0.2934 1.7306 3.0587
H 2.2270 1.0948 1.6772
H 1.4499 -0.2890 2.4231
H 0.7804 0.4982 -0.4412
H 2.2296 -0.3947 -0.0787
H 0.8672 -2.1289 1.1044
H 1.7116 -2.6842 -1.1223
H 0.4124 -1.7672 -1.8811
H 0.1229 -4.2009 -0.0897
H -1.0186 -3.6209 -2.8588
H -1.3102 -5.0884 -1.9255
H 0.3111 -4.7290 -2.5162
H -2.0447 -3.4826 0.5104
H -2.2722 -2.6396 -1.0047
H -1.3675 -1.4358 1.4817
H -1.4516 -0.3212 -1.3822

Harmonic vibrations (cm^-1): 24, 39, 58, 69, 90, 103, 110, 139, 150, 172, 227, 241, 253, 282, 308, 320, 343, 394, 415, 420, 443, 455, 477, 546, 616, 644, 660, 719, 742, 755, 826, 844, 851, 870, 894, 925, 930, 964, 990, 1004, 1017, 1026, 1035, 1037, 1073, 1076, 1079, 1090, 1098, 1121, 1150, 1168, 1170, 1188, 1205, 1222, 1249, 1275, 1287, 1298, 1301, 1308, 1334, 1350, 1355, 1365, 1376, 1392, 1394, 1401, 1405, 1418, 1420, 1429, 1484, 1490, 1492, 1493, 1496, 1496, 1501, 1503, 1504, 1509, 1559, 1594, 1762, 2926, 3005, 3013, 3019, 3022, 3028, 3033, 3035, 3056, 3061, 3064, 3090, 3091, 3092, 3102, 3110, 3111, 3117, 3124, 3155, 3605
Zero-point energy: 208.9 kcal/mol
Entropy at 298.15 K (vibrations below 60 cm^-1 counted as 60): 554.6 J/(mol K)
Rotational constants (GHz): 1.036, 0.223, 0.214

**Cc1n[nH]c(CCC[C@@H]2CCC[C@@H]3[C@H](C)[C@H]3C2)n1, C15H25N3**

43
Cc1n[nH]c(CCC[C@@H]2CCC[C@@H]3[C@H](C)[C@H]3C2)n1
C -4.1842 -1.9795 -1.9116
C -2.8783 -1.7263 -2.5726
N -2.7562 -1.6015 -3.8819
N -1.4246 -1.3822 -4.0225
C -0.8096 -1.3873 -2.8269
C 0.6437 -1.1278 -2.6344
C 0.9866 0.3683 -2.6461
C 0.1914 1.1891 -1.6338
C 0.3232 0.7158 -0.1863
C -0.5708 1.5816 0.7362
C -1.1842 0.8890 1.9731
C -0.2280 0.5305 3.1253
C 0.9523 -0.1577 2.5025
C 2.4270 -0.1264 2.8207
C 2.9675 0.4970 4.0793
C 1.8595 0.7629 1.7469
C 1.8088 0.6560 0.2492
N -1.7061 -1.6020 -1.8809
H -4.1294 -2.8792 -1.3022
H -4.4441 -1.1500 -1.2561
H -4.9617 -2.0990 -2.6604
H -1.0294 -1.2596 -4.9364
H 1.2125 -1.6375 -3.4140
H 0.9274 -1.5747 -1.6834
H 0.8050 0.7673 -3.6470
H 2.0572 0.4711 -2.4614
H -0.8652 1.1711 -1.9129
H 0.5150 2.2328 -1.6984
H -0.0849 -0.2970 -0.1354
H -0.0413 2.4928 1.0305
H -1.4170 1.9153 0.1298
H -1.6622 -0.0314 1.6242
H -1.9859 1.5232 2.3586
H 0.0944 1.4378 3.6414
H -0.7555 -0.0879 3.8551
H 0.6721 -1.0408 1.9365
H 2.9532 -1.0148 2.4914
H 2.9375 -0.2094 4.9091
H 2.3796 1.3690 4.3644
H 4.0001 0.8203 3.9464
H 1.7727 1.7852 2.0987
H 2.3692 1.4723 -0.2168
H 2.2626 -0.2763 -0.0975

Harmonic vibrations (cm^-1): 14, 26, 32, 74, 85, 106, 124, 149, 183, 205, 211, 238, 262, 276, 286, 311, 320, 359, 397, 413, 428, 431, 464, 498, 536, 543, 554, 629, 705, 726, 740, 768, 791, 813, 830, 848, 868, 886, 892, 923, 938, 968, 992, 1008, 1011, 1020, 1039, 1040, 1065, 1068, 1073, 1087, 1098, 1107, 1119, 1133, 1140, 1156, 1162, 1167, 1186, 1206, 1228, 1247, 1250, 1268, 1281, 1295, 1306, 1322, 1340, 1348, 1353, 1369, 1372, 1377, 1384, 1391, 1400, 1404, 1408, 1418, 1425, 1477, 1484, 1486, 1489, 1489, 1492, 1495, 1496, 1498, 1499, 1501, 1503, 1522, 1558, 1595, 3011, 3013, 3015, 3017, 3026, 3033, 3033, 3039, 3054, 3054, 3056, 3056, 3060, 3065, 3073, 3081, 3103, 3108, 3116, 3116, 3124, 3125, 3143, 3156, 3676
Zero-point energy: 242.8 kcal/mol
Entropy at 298.15 K (vibrations below 60 cm^-1 counted as 60): 564.0 J/(mol K)
Rotational constants (GHz): 0.782, 0.208, 0.185

**Cc1n[nH]c(CN)c1C(=O)Oc1cnc2ccccc2n1, C14H13N5O2**

34
Cc1n[nH]c(CN)c1C(=O)Oc1cnc2ccccc2n1
C 3.2645 -1.4134 0.1409
C 2.2271 -2.4064 -0.2535
N 2.5767 -3.6460 -0.5630
N 1.4132 -4.2712 -0.8657
C 0.3373 -3.4887 -0.7649
C -1.0314 -3.9978 -1.0820
N -1.0019 -5.4596 -1.1623
C 0.8155 -2.2474 -0.3625
C -0.0347 -1.0960 -0.1476
O -1.2315 -1.0634 -0.3003
O 0.6873 -0.0022 0.2526
C -0.0233 1.1520 0.5065
C -1.0199 1.1530 1.5246
N -1.6561 2.2426 1.8521
C -1.3185 3.3768 1.1657
C -1.9753 4.5872 1.4721
C -1.6430 5.7342 0.7957
C -0.6473 5.7129 -0.2052
C 0.0046 4.5463 -0.5190
C -0.3233 3.3567 0.1637
N 0.3312 2.1993 -0.1598
H 4.2428 -1.8827 0.0829
H 3.0964 -1.0592 1.1564
H 3.2391 -0.5434 -0.5120
H 1.3951 -5.2360 -1.1475
H -1.7376 -3.5951 -0.3555
H -1.3308 -3.5995 -2.0516
H -1.7700 -5.7926 -1.7257
H -1.1183 -5.8640 -0.2427
H -1.2623 0.2365 2.0448
H -2.7323 4.5743 2.2427
H -2.1443 6.6627 1.0283
H -0.3991 6.6258 -0.7276
H 0.7700 4.5042 -1.2804

Harmonic vibrations (cm^-1): 18, 29, 41, 67, 89, 105, 134, 161, 162, 177, 190, 218, 232, 263, 311, 327, 336, 345, 422, 428, 485, 494, 511, 538, 551, 575, 617, 625, 657, 674, 682, 722, 742, 775, 776, 786, 793, 804, 856, 871, 889, 923, 935, 975, 981, 1000, 1004, 1012, 1034, 1040, 1070, 1094, 1100, 1142, 1144, 1153, 1186, 1227, 1233, 1280, 1295, 1308, 1319, 1361, 1372, 1400, 1411, 1415, 1439, 1442, 1490, 1492, 1498, 1504, 1517, 1539, 1546, 1611, 1619, 1632, 1660, 1666, 1771, 3054, 3056, 3093, 3125, 3152, 3188, 3193, 3199, 3210, 3215, 3519, 3608, 3657
Zero-point energy: 165.2 kcal/mol
Entropy at 298.15 K (vibrations below 60 cm^-1 counted as 60): 568.8 J/(mol K)
Rotational constants (GHz): 0.860, 0.136, 0.125

**Cc1n[nH]c(/N=N/c2ccnnc2)c1B(O)O, C8H9BN6O2**

26
Cc1n[nH]c(/N=N/c2ccnnc2)c1B(O)O
C 1.0604 -0.7636 -4.2070
C 1.2290 -0.7591 -2.7267
N 2.3541 -1.2628 -2.1969
N 2.2089 -1.1175 -0.8842
C 1.0327 -0.5397 -0.5445
N 0.8476 -0.3693 0.8136
N -0.2357 0.1699 1.1607
C -0.3827 0.3232 2.5610
C -1.4763 1.0245 3.0160
C -1.5985 1.1666 4.3971
N -0.7344 0.6636 5.2721
N 0.3192 -0.0291 4.8256
C 0.4946 -0.1959 3.5221
C 0.3387 -0.2786 -1.7349
B -1.0574 0.3779 -1.9785
O -1.8652 0.8186 -0.9845
O -1.4644 0.5054 -3.2753
H 0.1708 -1.3201 -4.4931
H 0.9371 0.2491 -4.5846
H 1.9354 -1.2171 -4.6645
H 2.9279 -1.4202 -0.2505
H -2.1986 1.4472 2.3320
H -2.4258 1.7088 4.8319
H 1.3627 -0.7678 3.2316
H -1.4513 0.6668 -0.1175
H -2.3291 0.9192 -3.3211

Harmonic vibrations (cm^-1): 15, 50, 70, 73, 106, 125, 183, 188, 206, 236, 277, 286, 324, 379, 381, 405, 445, 526, 559, 561, 575, 583, 629, 652, 666, 696, 704, 747, 759, 836, 838, 878, 930, 954, 995, 1003, 1009, 1027, 1056, 1062, 1069, 1110, 1128, 1179, 1194, 1226, 1245, 1291, 1309, 1369, 1383, 1394, 1414, 1439, 1472, 1488, 1488, 1495, 1506, 1525, 1568, 1604, 1630, 3061, 3132, 3153, 3196, 3210, 3220, 3551, 3656, 3856
Zero-point energy: 119.5 kcal/mol
Entropy at 298.15 K (vibrations below 60 cm^-1 counted as 60): 511.2 J/(mol K)
Rotational constants (GHz): 1.103, 0.238, 0.196

**Cc1n[nH]c(OC[C@@H]2CCSCC[C@@H](F)C2)n1, C11H18FN3OS**

35
Cc1n[nH]c(OC[C@@H]2CCSCC[C@@H](F)C2)n1
C -3.0019 -1.5986 2.8051
C -2.6500 -0.2956 2.1875
N -3.5577 0.5418 1.7326
N -2.7920 1.5747 1.2687
C -1.4991 1.2940 1.4665
O -0.5611 2.1640 1.1047
C 0.7848 1.6650 1.1986
C 1.0868 0.6679 0.0945
C 2.4925 0.1130 0.3005
C 2.9270 -0.8706 -0.7745
S 1.9851 -2.4063 -0.8835
C 0.3761 -1.9378 -1.5910
C 0.3808 -0.8637 -2.6801
C -0.0048 0.5423 -2.2457
F -1.2755 0.4685 -1.6571
C 0.8931 1.3047 -1.2902
N -1.3502 0.1264 2.0457
H -4.0814 -1.7161 2.8241
H -2.6158 -1.6531 3.8212
H -2.5617 -2.4170 2.2380
H -3.2017 2.3649 0.8091
H 0.9257 1.2096 2.1780
H 1.4078 2.5539 1.1127
H 0.3782 -0.1458 0.2305
H 2.5472 -0.3779 1.2739
H 3.2096 0.9428 0.3111
H 3.9404 -1.2175 -0.5707
H 2.9566 -0.3979 -1.7563
H -0.3277 -1.6796 -0.8034
H 0.0344 -2.8780 -2.0216
H -0.3550 -1.1502 -3.4331
H 1.3444 -0.8270 -3.1921
H -0.1280 1.1440 -3.1487
H 1.8563 1.4660 -1.7811
H 0.4368 2.2891 -1.1741

Harmonic vibrations (cm^-1): 25, 28, 43, 88, 98, 121, 124, 184, 206, 215, 228, 240, 271, 287, 338, 355, 377, 389, 393, 425, 465, 470, 512, 576, 638, 643, 694, 695, 721, 748, 770, 780, 815, 861, 898, 911, 930, 978, 985, 1008, 1014, 1028, 1044, 1065, 1072, 1097, 1107, 1114, 1138, 1141, 1148, 1197, 1200, 1239, 1256, 1279, 1296, 1306, 1316, 1330, 1340, 1362, 1377, 1384, 1388, 1398, 1413, 1418, 1429, 1433, 1463, 1477, 1482, 1488, 1491, 1494, 1496, 1505, 1510, 1588, 1622, 2998, 3033, 3041, 3053, 3055, 3056, 3064, 3068, 3073, 3083, 3089, 3102, 3112, 3121, 3123, 3134, 3156, 3696
Zero-point energy: 185.2 kcal/mol
Entropy at 298.15 K (vibrations below 60 cm^-1 counted as 60): 540.6 J/(mol K)
Rotational constants (GHz): 0.630, 0.286, 0.271

**Cc1n[nH]c(OC[C@@H]2CCSCC[C@H](F)C2)n1, C11H18FN3OS**

35
Cc1n[nH]c(OC[C@@H]2CCSCC[C@H](F)C2)n1
C 0.0325 -3.7355 2.3629
C 0.1701 -3.3076 0.9482
N 1.0489 -3.8439 0.1285
N 0.8166 -3.1620 -1.0330
C -0.1715 -2.2790 -0.8413
O -0.5797 -1.5090 -1.8430
C -1.5349 -0.4949 -1.4796
C -0.8807 0.6555 -0.7312
C -1.9415 1.7128 -0.4246
C -1.6535 2.5267 0.8285
S -0.1589 3.5473 0.8234
C 1.1649 2.3754 1.2568
C 2.1210 2.0201 0.1207
C 1.6542 0.9390 -0.8318
F 2.6472 0.8291 -1.8122
C 0.3269 1.1935 -1.5239
N -0.6136 -2.3237 0.3938
H 0.7721 -4.4980 2.5885
H -0.9630 -4.1381 2.5414
H 0.1736 -2.8883 3.0316
H 1.3473 -3.3426 -1.8639
H -2.3216 -0.9524 -0.8815
H -1.9413 -0.1577 -2.4317
H -0.5413 0.2404 0.2210
H -2.9068 1.2204 -0.2664
H -2.0613 2.3784 -1.2821
H -1.6141 1.8753 1.7031
H -2.4589 3.2416 0.9977
H 1.7316 2.8703 2.0434
H 0.7105 1.4914 1.7055
H 2.3310 2.9158 -0.4666
H 3.0676 1.6887 0.5519
H 1.6259 -0.0301 -0.3245
H 0.2179 2.2586 -1.7235
H 0.3827 0.6824 -2.4857

Harmonic vibrations (cm^-1): 22, 29, 36, 71, 103, 116, 124, 187, 196, 215, 228, 246, 263, 280, 313, 353, 359, 385, 404, 412, 477, 482, 506, 533, 579, 639, 652, 695, 710, 749, 775, 792, 829, 880, 892, 927, 942, 995, 1008, 1013, 1019, 1043, 1058, 1060, 1072, 1094, 1107, 1119, 1138, 1139, 1143, 1188, 1214, 1242, 1261, 1283, 1294, 1311, 1320, 1323, 1337, 1344, 1350, 1380, 1395, 1403, 1414, 1420, 1428, 1431, 1462, 1474, 1483, 1486, 1488, 1491, 1495, 1498, 1507, 1588, 1623, 3011, 3028, 3041, 3042, 3044, 3055, 3056, 3058, 3068, 3070, 3092, 3101, 3109, 3110, 3123, 3130, 3157, 3692
Zero-point energy: 184.9 kcal/mol
Entropy at 298.15 K (vibrations below 60 cm^-1 counted as 60): 545.4 J/(mol K)
Rotational constants (GHz): 0.612, 0.257, 0.244